# Conformers (calculated, gas phase, atoms numbered as in the SMILES, hydrogens last, ±0.4 kJ/mol)

## O=[N+]([O-])/C=C/C=N\CCl

| conformer | shape | relative energy (kJ/mol) |
| --- | --- | --- |
| 1 | O1-N2-C4-C5 -1°; C4-C5-C6-N7 -180°; C6-N7-C8-Cl9 -73° | 0.0 |
| 2 | O1-N2-C4-C5 -180°; C4-C5-C6-N7 180°; C6-N7-C8-Cl9 180° | 5.3 |
| 3 | O1-N2-C4-C5 1°; C4-C5-C6-N7 45°; C6-N7-C8-Cl9 -96° | 9.7 |
| 4 | O1-N2-C4-C5 -2°; C4-C5-C6-N7 -42°; C6-N7-C8-Cl9 -144° | 15.7 |
| 5 | O1-N2-C4-C5 -2°; C4-C5-C6-N7 78°; C6-N7-C8-Cl9 55° | 16.6 |

## O=[N+]([O-])/C=C\C=N/CCl

| conformer | shape | relative energy (kJ/mol) |
| --- | --- | --- |
| 1 | O1-N2-C4-C5 -162°; C4-C5-C6-N7 -166°; C6-N7-C8-Cl9 -80° | 0.0 |
| 2 | O1-N2-C4-C5 -17°; C4-C5-C6-N7 158°; C6-N7-C8-Cl9 82° | 0.0 |

## O=C(Oc1ccccc1)[C@H]1O[C@H]2CON[C@H]21

| conformer | shape | relative energy (kJ/mol) |
| --- | --- | --- |
| 1 | O1-C2-O3-C4 8°; C2-O3-C4-C5 -115°; O1-C2-C10-O11 179° | 0.0 |
| 2 | O1-C2-O3-C4 -160°; C2-O3-C4-C5 -127°; O1-C2-C10-O11 -153°; hydrogen bond N15-H···O1 2.20 Å | 12.1 |
| 3 | O1-C2-O3-C4 -4°; C2-O3-C4-C5 -102°; O1-C2-C10-O11 -25°; hydrogen bond N15-H···O1 2.30 Å | 16.0 |
| 4 | O1-C2-O3-C4 177°; C2-O3-C4-C5 -86°; O1-C2-C10-O11 1° | 16.6 |
| 5 | O1-C2-O3-C4 5°; C2-O3-C4-C5 -114°; O1-C2-C10-O11 -178° | 17.5 |

## O=C(Oc1ccccc1)[C@H]1O[C@H]2CON[C@@H]21

| conformer | shape | relative energy (kJ/mol) |
| --- | --- | --- |
| 1 | O1-C2-O3-C4 4°; C2-O3-C4-C5 90°; O1-C2-C10-O11 -113° | 0.0 |
| 2 | O1-C2-O3-C4 1°; C2-O3-C4-C5 94°; O1-C2-C10-O11 -74° | 1.5 |
| 3 | O1-C2-O3-C4 -3°; C2-O3-C4-C5 -121°; O1-C2-C10-O11 -21° | 4.7 |
| 4 | O1-C2-O3-C4 1°; C2-O3-C4-C5 -107°; O1-C2-C10-O11 152° | 4.8 |
| 5 | O1-C2-O3-C4 1°; C2-O3-C4-C5 126°; O1-C2-C10-O11 -159° | 8.0 |

## O=C(Oc1ccccc1)[C@H]1O[C@@H]2CON[C@H]21

| conformer | shape | relative energy (kJ/mol) |
| --- | --- | --- |
| 1 | O1-C2-O3-C4 -9°; C2-O3-C4-C5 -72°; O1-C2-C10-O11 -9° | 0.0 |
| 2 | O1-C2-O3-C4 3°; C2-O3-C4-C5 -109°; O1-C2-C10-O11 170° | 3.3 |
| 3 | O1-C2-O3-C4 -3°; C2-O3-C4-C5 63°; O1-C2-C10-O11 -15° | 3.6 |
| 4 | O1-C2-O3-C4 3°; C2-O3-C4-C5 105°; O1-C2-C10-O11 -98° | 4.0 |
| 5 | O1-C2-O3-C4 3°; C2-O3-C4-C5 -102°; O1-C2-C10-O11 -96° | 4.2 |

## O=C(Oc1ccccc1)[C@H]1O[C@@H]2CON[C@@H]21

| conformer | shape | relative energy (kJ/mol) |
| --- | --- | --- |
| 1 | O1-C2-O3-C4 4°; C2-O3-C4-C5 -83°; O1-C2-C10-O11 -109° | 0.0 |
| 2 | O1-C2-O3-C4 -1°; C2-O3-C4-C5 -56°; O1-C2-C10-O11 -13° | 1.0 |
| 3 | O1-C2-O3-C4 1°; C2-O3-C4-C5 67°; O1-C2-C10-O11 -60° | 1.3 |
| 4 | O1-C2-O3-C4 -2°; C2-O3-C4-C5 -125°; O1-C2-C10-O11 -11° | 5.5 |
| 5 | O1-C2-O3-C4 -2°; C2-O3-C4-C5 -121°; O1-C2-C10-O11 176° | 6.6 |